Calculated bond dissociation enthalpy by substituent (isolated molecules, 298.15 K, ±2 kJ/mol)

substituent	molecule	product	bond dissociation enthalpy (kJ/mol)
H	CC(C)OC(=O)CS	[CH3] + C[CH]OC(=O)CS	376.4
ethyl	CCCC(C)OC(=O)CS	CCC[CH]OC(=O)CS + [CH3]	378.3
fluoromethyl	CC(CCF)OC(=O)CS	[CH3] + O=C(CS)O[CH]CCF	379.6
4-fluorophenyl	CC(Cc1ccc(F)cc1)OC(=O)CS	[CH3] + O=C(CS)O[CH]Cc1ccc(F)cc1	381.4
cyanomethyl	CC(CCC#N)OC(=O)CS	[CH3] + N#CCC[CH]OC(=O)CS	382.7
carboxy	CC(CC(=O)O)OC(=O)CS	[CH3] + O=C(O)C[CH]OC(=O)CS	382.8
acetoxy	CC(=O)OCC(C)OC(=O)CS	CC(=O)OC[CH]OC(=O)CS + [CH3]	384.7